Tautomeric equilibria, calculated (isolated molecules, 298.15 K, machine-learned potential, ±0.016 eV)

| tautomer A | tautomer B | ΔH (A to B) (eV) | ΔG (A to B) (eV) |
| --- | --- | --- | --- |
| C#CCC1C=C(O)N1 | C#CCC1CC(=O)N1 | -1.364 | -1.375 |
| C#CCC1CC(O)=N1 | C#CCC1CC(=O)N1 | -0.654 | -0.669 |